Vibrations of CC(=O)NCC[C@H](Cl)C(F)(F)F, C6H9ClF3NO, calculated (gas phase, harmonic)

Harmonic vibrations (cm^-1): 23, 35, 48, 64, 72, 145, 158, 191, 232, 290, 314, 363, 398, 416, 434, 502, 547, 572, 632, 654, 685, 732, 834, 894, 930, 942, 1012, 1060, 1081, 1116, 1146, 1166, 1206, 1234, 1278, 1299, 1310, 1330, 1368, 1406, 1410, 1418, 1480, 1482, 1488, 1495, 1550, 1749, 3058, 3066, 3076, 3113, 3125, 3137, 3142, 3151, 3668
Zero-point energy: 411.1 kJ/mol
Entropy at 298.15 K (vibrations below 60 cm^-1 counted as 60): 484.1 J/(mol K)
Rotational constants (GHz): 1.251, 0.444, 0.395